**Reaction thermochemistry, calculated (isolated molecules, 298.15 K, machine-learned potential, ±0.6 kcal/mol)**

reaction	type	reaction enthalpy (kcal/mol)
CN(CN)c1nncs1 + chlorine, ClCl = CN(c1nncs1)C(N)Cl + hydrogen chloride, Cl	chlorination of a saturated carbon	-32.8
CN(CN)c1nncs1 + chlorine, ClCl = NCN(CCl)c1nncs1 + hydrogen chloride, Cl	chlorination of a saturated carbon	-30.1
CN(CN)c1nncs1 + nitric acid, O[N+](=O)[O-] = CN(CN)c1nnc([N+](=O)[O-])s1 + water, O	nitration of the aromatic ring with nitric acid	-22.6
CN(CN)c1nncs1 + chlorine, ClCl = CN(CN)c1nnc(Cl)s1 + hydrogen chloride, Cl	chlorination of the aromatic ring	-25.2
CN(CO)C1CCCC1 + chlorine, ClCl = CN(CO)C1CCC(Cl)C1 + hydrogen chloride, Cl	chlorination of a saturated carbon	-31.8
CN(CO)C1CCCC1 + chlorine, ClCl = CN(CO)C1CCCC1Cl + hydrogen chloride, Cl	chlorination of a saturated carbon	-31.5
CN(CO)C1CCCC1 = CN(C=O)C1CCCC1 + hydrogen, [H][H]	loss of hydrogen from the alcohol	0.5
CN(CO)c1cnon1 + nitric acid, O[N+](=O)[O-] = CN(CO)c1nonc1[N+](=O)[O-] + water, O	nitration of the aromatic ring with nitric acid	-16.7
CN(CO)c1cnon1 + chlorine, ClCl = CN(CO)c1nonc1Cl + hydrogen chloride, Cl	chlorination of the aromatic ring	-24.1
CN(CO)c1cnon1 + chlorine, ClCl = CN(c1cnon1)C(O)Cl + hydrogen chloride, Cl	chlorination of a saturated carbon	-31.9
CN(CO)c1cnon1 = CN(C=O)c1cnon1 + hydrogen, [H][H]	loss of hydrogen from the alcohol	5.4
CN(CO)c1nncs1 = CN(C=O)c1nncs1 + hydrogen, [H][H]	loss of hydrogen from the alcohol	5.9
CN(CO)c1nncs1 + nitric acid, O[N+](=O)[O-] = CN(CO)c1nnc([N+](=O)[O-])s1 + water, O	nitration of the aromatic ring with nitric acid	-21.8
CN(CO)c1nncs1 + chlorine, ClCl = OCN(CCl)c1nncs1 + hydrogen chloride, Cl	chlorination of a saturated carbon	-29.2
CN(CO)c1nncs1 + chlorine, ClCl = CN(CO)c1nnc(Cl)s1 + hydrogen chloride, Cl	chlorination of the aromatic ring	-25.5
CN(N)c1ccn[nH]1 + chlorine, ClCl = CN(N)c1[nH]ncc1Cl + hydrogen chloride, Cl	chlorination of the aromatic ring	-25.0
CN(N)c1ccn[nH]1 + chlorine, ClCl = NN(CCl)c1ccn[nH]1 + hydrogen chloride, Cl	chlorination of a saturated carbon	-32.1
CN(N)c1ccn[nH]1 + chlorine, ClCl = CN(N)c1cc(Cl)n[nH]1 + hydrogen chloride, Cl	chlorination of the aromatic ring	-28.5
CN(N)c1ccn[nH]1 + nitric acid, O[N+](=O)[O-] = CN(N)c1cc([N+](=O)[O-])n[nH]1 + water, O	nitration of the aromatic ring with nitric acid	-28.2
CN(O)c1ccncn1 + chlorine, ClCl = ON(CCl)c1ccncn1 + hydrogen chloride, Cl	chlorination of a saturated carbon	-31.0
CN(O)c1ccncn1 + nitric acid, O[N+](=O)[O-] = CN(O)c1ncncc1[N+](=O)[O-] + water, O	nitration of the aromatic ring with nitric acid	-24.1
CN(O)c1ccncn1 + nitric acid, O[N+](=O)[O-] = CN(O)c1ccnc([N+](=O)[O-])n1 + water, O	nitration of the aromatic ring with nitric acid	-25.8
CN(O)c1ccncn1 + chlorine, ClCl = CN(O)c1ncncc1Cl + hydrogen chloride, Cl	chlorination of the aromatic ring	-24.3
CN(O)c1ncccn1 + chlorine, ClCl = CN(O)c1nccc(Cl)n1 + hydrogen chloride, Cl	chlorination of the aromatic ring	-31.1
CN(O)c1ncccn1 + nitric acid, O[N+](=O)[O-] = CN(O)c1nccc([N+](=O)[O-])n1 + water, O	nitration of the aromatic ring with nitric acid	-27.2
CN(O)c1ncccn1 + chlorine, ClCl = ON(CCl)c1ncccn1 + hydrogen chloride, Cl	chlorination of a saturated carbon	-30.2
CN(O)c1ncccn1 + chlorine, ClCl = CN(O)c1ncc(Cl)cn1 + hydrogen chloride, Cl	chlorination of the aromatic ring	-26.7
CN1C2CCCCCC21 + chlorine, ClCl = CN1C2CCC(Cl)CCC21 + hydrogen chloride, Cl	chlorination of a saturated carbon	-32.2
CN1C2CCCCCC21 + chlorine, ClCl = CN1C2CCCC(Cl)CC21 + hydrogen chloride, Cl	chlorination of a saturated carbon	-31.7